# Calculated reaction thermochemistry (isolated molecules, 298.15 K, ±0.6 kcal/mol)

reaction                                                                                               reaction enthalpy (kcal/mol)  Gibbs energy of reaction (kcal/mol)
NC(Cc1ccccc1)C(=O)OCS + O[N+](=O)[O-] (nitric acid) -> NC(Cc1ccccc1[N+](=O)[O-])C(=O)OCS + O (water)   -25.3                         -24.5
NC(Cl)C(=O)OCBr + Cl (hydrogen chloride) -> NC(Cl)C(=O)OCCl + Br (hydrogen bromide)                    2.9                           2.6
NC(Cl)C(=O)OCC(=O)O + ClCl (chlorine) -> NC(Cl)(Cl)C(=O)OCC(=O)O + Cl (hydrogen chloride)              -23.2                         -22.2
NC(Cl)C(=O)OCC1CC1 + O (water) -> NC(Cl)C(=O)O + OCC1CC1 (hydroxymethylcyclopropane)                   5.3                           3.6
NC(Cl)C(=O)OCC=O + C (methane) -> C=O (formaldehyde) + CCOC(=O)C(N)Cl                                  6.3                           4.9
NC(Cl)C(=O)OCCl + C (methane) -> CC(=O)OCCl + NCCl                                                     0.3                           -2.8
NC(Cl)C(=O)OCF + O (water) -> NC(Cl)C(=O)O + OCF                                                       -0.3                          -1.4
NC(Cl)C(=O)OC[N+](=O)[O-] + ClCl (chlorine) -> NC(Cl)(Cl)C(=O)OC[N+](=O)[O-] + Cl (hydrogen chloride)  -22.9                         -22.0